A distorted molecule, computed positions (Å) and forces (eV/Å, ±0.009). Atoms in the order of the SMILES, hydrogens last

# CC(=O)N/C=C/OCS

Energy above the relaxed shape: 2.512 eV

18
positions, forces
C 0.844 -1.619 2.868 0.486 4.258 1.961
C 0.366 -0.483 1.879 3.652 -14.649 -0.878
O 0.102 0.478 2.316 -3.602 13.695 4.215
N 0.243 -0.969 0.642 -0.333 -1.152 -3.190
C -0.280 -0.104 -0.355 0.811 -0.345 -2.352
C -0.283 -0.504 -1.690 -0.907 3.879 1.687
O -0.662 0.393 -2.757 0.576 -3.548 1.455
C -1.090 1.636 -2.359 3.849 1.349 -8.543
S 0.318 2.745 -2.192 0.510 0.859 0.509
H 1.832 -1.267 3.242 -0.408 -0.407 -0.350
H 0.226 -1.616 3.794 0.085 -0.108 -1.001
H 0.935 -2.518 2.439 0.282 -3.491 -1.345
H 0.529 -1.969 0.387 -0.685 2.492 0.767
H -0.450 0.950 0.000 -0.044 -1.521 -0.368
H 0.085 -1.441 -1.999 0.111 -0.778 -0.609
H -1.604 2.022 -3.362 0.682 -0.447 2.546
H -1.625 1.624 -1.585 -4.686 0.050 6.029
H 0.682 2.607 -0.887 -0.381 -0.138 -0.532